## Isomers of C9H20N2S (calculated, isolated molecules, 298.15 K, from a machine-learned potential, ±0.9 kJ/mol)

isomer: relative enthalpy (kJ/mol)
- CC(C)(C)[C@@H]1CCCN[C@H](S)N1: 0
- CC(C)(C)[C@@H]1CCCN[C@@H](S)N1: 8